One bond to hydrogen stretched or pressed: computed positions (Å) and forces (eV/Å, ±0.009); atoms in the order of the SMILES, hydrogens last

| molecule | bond | relaxed length (Å) | length (Å) | force on H, away from its neighbour (eV/Å) | energy above the relaxed shape (eV) |
| --- | --- | --- | --- | --- | --- |
| C=C[C@@H](S/C=C/CCl)[C@H]1CO1 | C1–H12 | 1.080 | 1.297 | -4.210 | 0.556 |
| OB(O)CC(O)(O)[SiH3] | O7–H14 | 0.967 | 0.890 | 4.950 | 0.174 |

**C=C[C@@H](S/C=C/CCl)[C@H]1CO1**

C1: at (-0.455, 1.335, -2.440); force (1.771, 2.341, -2.385)
C2: at (-0.819, 1.770, -1.236); force (0.117, 0.178, -0.116)
C3: at (-1.565, 0.983, -0.193); force (0.013, -0.022, -0.014)
S4: at (-1.667, -0.807, -0.475); force (0.009, -0.023, -0.007)
C5: at (0.018, -1.248, -0.291); force (-0.012, 0.025, -0.011)
C6: at (0.409, -2.385, 0.289); force (0.011, -0.019, 0.004)
C7: at (1.836, -2.795, 0.321); force (-0.016, 0.001, 0.014)
Cl8: at (2.443, -2.828, 2.015); force (-0.003, 0.000, 0.000)
C9: at (-1.058, 1.234, 1.212); force (0.035, 0.040, -0.036)
C10: at (0.334, 1.571, 1.490); force (-0.024, -0.009, 0.005)
O11: at (-0.690, 2.575, 1.531); force (0.007, -0.019, 0.001)
H12: at (0.152, 2.126, -3.269); force (-1.970, -2.573, 2.688)
H13: at (-0.664, 0.324, -2.765); force (0.086, 0.071, -0.154)
H14: at (-0.601, 2.789, -0.941); force (-0.009, 0.005, 0.016)
H15: at (-2.614, 1.290, -0.217); force (-0.014, 0.005, -0.003)
H16: at (0.741, -0.574, -0.740); force (-0.003, -0.006, 0.001)
H17: at (-0.312, -3.042, 0.760); force (0.008, 0.008, -0.004)
H18: at (2.466, -2.100, -0.225); force (0.007, 0.007, -0.006)
H19: at (1.986, -3.800, -0.062); force (-0.001, -0.007, -0.003)
H20: at (-1.627, 0.731, 1.984); force (-0.016, -0.014, 0.017)
H21: at (0.761, 1.312, 2.449); force (0.002, 0.001, 0.005)
H22: at (1.029, 1.669, 0.666); force (0.001, 0.008, -0.011)

**OB(O)CC(O)(O)[SiH3]**

O1: at (2.267, -0.964, 1.681); force (0.009, 0.007, 0.045)
B2: at (1.470, -0.986, 0.579); force (0.025, -0.028, -0.081)
O3: at (2.060, -1.295, -0.617); force (-0.047, 0.019, 0.025)
C4: at (-0.085, -0.700, 0.573); force (0.029, 0.005, -0.003)
C5: at (-0.420, 0.423, -0.409); force (-0.090, 0.070, 0.069)
O6: at (0.417, 1.512, -0.001); force (-0.017, -0.020, -0.037)
O7: at (-0.148, 0.067, -1.741); force (-4.306, 2.213, 0.177)
Si8: at (-2.247, 0.950, -0.366); force (0.001, 0.002, 0.017)
H9: at (1.809, -0.693, 2.476); force (0.004, -0.002, -0.004)
H10: at (3.010, -1.409, -0.534); force (0.006, -0.003, 0.010)
H11: at (-0.632, -1.595, 0.271); force (-0.008, -0.016, 0.001)
H12: at (-0.438, -0.420, 1.567); force (-0.006, 0.006, -0.020)
H13: at (0.348, 2.190, -0.680); force (0.000, 0.006, 0.008)
H14: at (0.645, -0.336, -1.761); force (4.401, -2.259, -0.196)
H15: at (-3.117, -0.150, -0.822); force (0.000, -0.002, -0.003)
H16: at (-2.410, 2.128, -1.240); force (-0.001, 0.005, -0.006)
H17: at (-2.598, 1.313, 1.022); force (0.002, -0.001, -0.003)